Reaction enthalpies from bond strengths, computed (isolated molecules, 298.15 K, bond dissociation enthalpies in kJ/mol, machine-learned potential, ±2 kJ/mol)

CSC(CCC(F)(F)F)CC1CC1 + F → FCC(F)(F)F + CSC(C)CC1CC1; broken C-C in CSC(CCC(F)(F)F)CC1CC1 385.3, F-H in F 570.3; formed C-F in FCC(F)(F)F 461.7, C-H in CSC(C)CC1CC1 420.8; ΔH 955.6 - 882.5 = 73.1 kJ/mol